**Dissociation curves (computed, gas phase, molecules kept rigid in the shapes that they have in contact, zero with the same shapes far apart, ±0.1 kcal/mol)**

**CC[C@@H]1CS1 and C=O (formaldehyde), S···C**

{"distance_angstrom": 2.70, "energy_kcal_per_mol": -2.5}
{"distance_angstrom": 2.90, "energy_kcal_per_mol": -4.7}
{"distance_angstrom": 3.10, "energy_kcal_per_mol": -5.2}
{"distance_angstrom": 3.30, "energy_kcal_per_mol": -4.9}
{"distance_angstrom": 3.50, "energy_kcal_per_mol": -4.3}
{"distance_angstrom": 3.80, "energy_kcal_per_mol": -3.3}
{"distance_angstrom": 4.10, "energy_kcal_per_mol": -2.5}
{"distance_angstrom": 4.60, "energy_kcal_per_mol": -1.5}
{"distance_angstrom": 5.10, "energy_kcal_per_mol": -1.0}
{"distance_angstrom": 6.10, "energy_kcal_per_mol": -0.4}
{"distance_angstrom": 7.10, "energy_kcal_per_mol": -0.2}
{"distance_angstrom": 9.10, "energy_kcal_per_mol": -0.1}

**O=CC=O (glyoxal) and CC(C)C (isobutane), C···C**

{"distance_angstrom": 3.08, "energy_kcal_per_mol": -0.9}
{"distance_angstrom": 3.28, "energy_kcal_per_mol": -2.0}
{"distance_angstrom": 3.48, "energy_kcal_per_mol": -2.3}
{"distance_angstrom": 3.68, "energy_kcal_per_mol": -2.1}
{"distance_angstrom": 3.88, "energy_kcal_per_mol": -1.9}
{"distance_angstrom": 4.18, "energy_kcal_per_mol": -1.4}
{"distance_angstrom": 4.48, "energy_kcal_per_mol": -1.0}
{"distance_angstrom": 4.98, "energy_kcal_per_mol": -0.6}
{"distance_angstrom": 5.48, "energy_kcal_per_mol": -0.4}
{"distance_angstrom": 6.48, "energy_kcal_per_mol": -0.1}
{"distance_angstrom": 7.48, "energy_kcal_per_mol": -0.1}
{"distance_angstrom": 9.48, "energy_kcal_per_mol": 0.0}

**S/C=C/C=N/Cl and C (methane), C···C**

{"distance_angstrom": 3.05, "energy_kcal_per_mol": -0.5}
{"distance_angstrom": 3.25, "energy_kcal_per_mol": -1.4}
{"distance_angstrom": 3.45, "energy_kcal_per_mol": -1.5}
{"distance_angstrom": 3.65, "energy_kcal_per_mol": -1.4}
{"distance_angstrom": 3.85, "energy_kcal_per_mol": -1.2}
{"distance_angstrom": 4.15, "energy_kcal_per_mol": -0.9}
{"distance_angstrom": 4.45, "energy_kcal_per_mol": -0.7}
{"distance_angstrom": 4.95, "energy_kcal_per_mol": -0.4}
{"distance_angstrom": 5.45, "energy_kcal_per_mol": -0.2}
{"distance_angstrom": 6.45, "energy_kcal_per_mol": -0.1}
{"distance_angstrom": 7.45, "energy_kcal_per_mol": 0.0}
{"distance_angstrom": 9.45, "energy_kcal_per_mol": 0.0}